## Calculated enthalpies of isomers (gas phase, 298.15 K)

### C8H3BrClFN2O (±0.2 kcal/mol)

| isomer | enthalpy above the lowest of these (kcal/mol) |
| --- | --- |
| Fc1nc2c(/C(Cl)=C/Br)nccc2o1 | 0.0 |
| Fc1nc2c(/C(Cl)=C\Br)nccc2o1 | 2.6 |

### C9H11BO3 (±0.6 kcal/mol)

| isomer | enthalpy above the lowest of these (kcal/mol) |
| --- | --- |
| O=C(CB(O)O)Cc1ccccc1 | 0.0 |
| CC(=O)[C@@H](B(O)O)c1ccccc1 | 0.4 |
| COc1ccc(/C=C/B(O)O)cc1 | 23.9 |
| OB(O)[C@@H](c1ccccc1)[C@@H]1CO1 | 30.8 |

### C10H13F3O (±0.2 kcal/mol)

| isomer | enthalpy above the lowest of these (kcal/mol) |
| --- | --- |
| C=C[C@@H]1CC[C@@H](C=O)[C@H](C(F)(F)F)C1 | 0.0 |
| C=C[C@@H]1CC[C@H](C=O)[C@@H](C(F)(F)F)C1 | 1.2 |
| C=C[C@@H]1CC[C@H](C=O)[C@H](C(F)(F)F)C1 | 1.5 |
| C=C[C@@H]1CC[C@@H](C=O)[C@@H](C(F)(F)F)C1 | 2.3 |

### C5H8N2O (±0.4 kcal/mol)

| isomer | enthalpy above the lowest of these (kcal/mol) |
| --- | --- |
| CCc1cc(O)n[nH]1 | 0.0 |
| NCc1ccoc1N | 6.5 |
| CCc1cc(N)no1 | 17.4 |
| Cc1cc(CN)no1 | 22.0 |
| CN(C)c1ccno1 | 33.0 |
| CN(C)c1ccon1 | 34.3 |

### C10H8N6O2 (±0.8 kcal/mol)

| isomer | enthalpy above the lowest of these (kcal/mol) |
| --- | --- |
| COC(=O)c1ncncc1/N=C\c1ncncn1 | 0.0 |
| CC(=O)c1nccnc1NC(=O)c1cncnn1 | 1.1 |
| OCCOc1ccc2c(nnc3nncnc32)n1 | 31.2 |
| O=Cc1[nH]nnc1COc1cccc2[nH]nnc12 | 31.6 |
| C#Cc1cnc(NC(=O)c2nnno2)c(CN)c1 | 57.9 |

### C6H6FNO3 (±0.2 kcal/mol)

| isomer | enthalpy above the lowest of these (kcal/mol) |
| --- | --- |
| O=C1NC(=O)[C@@H](F)[C@@H]1[C@@H]1CO1 | 0.0 |
| O=C1NC(=O)[C@@H](F)[C@@H]1[C@H]1CO1 | 0.9 |
| O=C1NC(=O)[C@@H](F)[C@H]1[C@@H]1CO1 | 1.9 |
| O=C1NC(=O)[C@@H](F)[C@H]1[C@H]1CO1 | 2.3 |

### C8H14F2Si (±0.5 kcal/mol)

| isomer | enthalpy above the lowest of these (kcal/mol) |
| --- | --- |
| C[Si](C)(C)[C@H]1[C@@H]2[C@@H](C(F)F)[C@@H]21 | 0.0 |
| C=C[C@@H]([SiH3])C[C@@H](C=C)C(F)F | 6.8 |

### C19H25NO (±0.3 kcal/mol)

| isomer | enthalpy above the lowest of these (kcal/mol) |
| --- | --- |
| CO[C@@H]1CCCN([C@H](C)c2ccc3ccccc3c2)CC1 | 0.0 |
| CO[C@@H]1CCCN([C@@H](C)c2ccc3ccccc3c2)CC1 | 0.6 |